Acidities (computed, isolated molecules, 298.15 K, ±0.5 kcal/mol)

CC(=O)NCC(=O)C=CCS(C)(=O)=O:

{"ion_formed": "CC(=O)NCC(=O)C=C[CH-]S(C)(=O)=O", "atom": "C", "deprotonation_enthalpy_kcal_per_mol": 328.0}
{"ion_formed": "CC(=O)N[CH-]C(=O)C=CCS(C)(=O)=O", "atom": "C", "deprotonation_enthalpy_kcal_per_mol": 333.3}
{"ion_formed": "CC(=O)[N-]CC(=O)C=CCS(C)(=O)=O", "atom": "N", "deprotonation_enthalpy_kcal_per_mol": 342.8}
{"ion_formed": "[CH2-]S(=O)(=O)CC=CC(=O)CNC(C)=O", "atom": "C", "deprotonation_enthalpy_kcal_per_mol": 353.4}
{"ion_formed": "[CH2-]C(=O)NCC(=O)C=CCS(C)(=O)=O", "atom": "C", "deprotonation_enthalpy_kcal_per_mol": 359.2}

CN(CS)C(=O)C[N+](=O)[O-]:

{"ion_formed": "CN(C[S-])C(=O)C[N+](=O)[O-]", "atom": "S", "deprotonation_enthalpy_kcal_per_mol": 332.2}
{"ion_formed": "CN(CS)C(=O)[CH-][N+](=O)[O-]", "atom": "C", "deprotonation_enthalpy_kcal_per_mol": 333.8}

NC(=S)CC(=O)O:

{"ion_formed": "NC(=S)CC(=O)[O-]", "atom": "O", "deprotonation_enthalpy_kcal_per_mol": 325.8}
{"ion_formed": "[NH-]C(=S)CC(=O)O", "atom": "N", "deprotonation_enthalpy_kcal_per_mol": 329.1}
{"ion_formed": "NC(=S)[CH-]C(=O)O", "atom": "C", "deprotonation_enthalpy_kcal_per_mol": 331.4}

C=CC=NN:

{"ion_formed": "C=CC=N[NH-]", "atom": "N", "deprotonation_enthalpy_kcal_per_mol": 363.3}

C=CC(CCC(F)(F)F)CC(C)=O:

{"ion_formed": "C=CC([CH-]C(C)=O)CCC(F)(F)F", "atom": "C", "deprotonation_enthalpy_kcal_per_mol": 353.9}
{"ion_formed": "C=CC(CCC(F)(F)F)CC([CH2-])=O", "atom": "C", "deprotonation_enthalpy_kcal_per_mol": 357.3}

CCCC(=O)NO:

{"ion_formed": "CCCC(=O)[N-]O", "atom": "N", "deprotonation_enthalpy_kcal_per_mol": 343.1}
{"ion_formed": "CCCC(=O)N[O-]", "atom": "O", "deprotonation_enthalpy_kcal_per_mol": 354.5}
{"ion_formed": "CC[CH-]C(=O)NO", "atom": "C", "deprotonation_enthalpy_kcal_per_mol": 364.4}